Computed vibrations (isolated molecules, harmonic):

CC(=O)ONC(=O)NCC#N, C5H7N3O3:

Harmonic vibrations (cm^-1): 21, 25, 40, 55, 96, 103, 227, 252, 317, 328, 342, 398, 472, 511, 568, 598, 624, 682, 721, 816, 900, 920, 938, 1008, 1054, 1071, 1087, 1174, 1243, 1279, 1326, 1392, 1409, 1452, 1479, 1481, 1488, 1573, 1788, 1831, 2297, 3068, 3078, 3134, 3148, 3186, 3488, 3659
Zero-point energy: 83.1 kcal/mol
Entropy at 298.15 K (vibrations below 60 cm^-1 counted as 60): 457.8 J/(mol K)
Rotational constants (GHz): 1.562, 0.671, 0.539

CC(C)(C)Sc1ccccc1, C10H14S:

Harmonic vibrations (cm^-1): 36, 67, 82, 226, 231, 257, 267, 284, 299, 324, 363, 396, 396, 416, 447, 517, 595, 624, 707, 718, 764, 833, 862, 940, 948, 955, 970, 992, 1008, 1017, 1045, 1049, 1050, 1091, 1121, 1173, 1195, 1205, 1256, 1262, 1303, 1341, 1400, 1401, 1426, 1472, 1479, 1491, 1493, 1504, 1506, 1512, 1522, 1620, 1631, 3024, 3027, 3032, 3098, 3102, 3109, 3118, 3121, 3123, 3181, 3187, 3196, 3202, 3209
Zero-point energy: 134.1 kcal/mol
Entropy at 298.15 K (vibrations below 60 cm^-1 counted as 60): 437.4 J/(mol K)
Rotational constants (GHz): 2.042, 0.594, 0.568

CCCN(C)C(C)=O, C6H13NO:

Harmonic vibrations (cm^-1): 62, 68, 119, 143, 184, 198, 262, 285, 325, 413, 456, 484, 597, 598, 722, 805, 881, 909, 976, 1019, 1057, 1065, 1111, 1115, 1155, 1197, 1280, 1302, 1321, 1381, 1391, 1396, 1423, 1440, 1470, 1484, 1493, 1498, 1500, 1506, 1515, 1516, 1538, 1717, 3026, 3030, 3036, 3046, 3054, 3079, 3097, 3110, 3121, 3126, 3135, 3163, 3172
Zero-point energy: 118.0 kcal/mol
Entropy at 298.15 K (vibrations below 60 cm^-1 counted as 60): 405.5 J/(mol K)
Rotational constants (GHz): 2.736, 1.534, 1.263

N#C[C@@H](F)CC(F)F, C4H4F3N:

Harmonic vibrations (cm^-1): 60, 97, 119, 191, 260, 353, 412, 504, 552, 576, 582, 862, 951, 995, 1115, 1126, 1146, 1158, 1258, 1298, 1378, 1390, 1415, 1453, 1472, 2302, 3079, 3099, 3122, 3144
Zero-point energy: 50.7 kcal/mol
Entropy at 298.15 K (vibrations below 60 cm^-1 counted as 60): 372.4 J/(mol K)
Rotational constants (GHz): 4.185, 1.036, 0.969

COC(=O)[C@@]1(Br)C[C@@H](S(C)(=O)=O)C[C@@H]2N[C@]2(C)CS1, C11H18BrNO4S2:

Harmonic vibrations (cm^-1): 35, 41, 53, 61, 66, 88, 110, 140, 153, 162, 171, 179, 192, 200, 216, 235, 239, 262, 265, 290, 323, 331, 350, 373, 390, 406, 418, 460, 464, 499, 513, 547, 619, 689, 698, 751, 773, 779, 782, 791, 805, 863, 896, 922, 944, 947, 972, 984, 1003, 1010, 1043, 1062, 1071, 1091, 1106, 1119, 1147, 1179, 1186, 1192, 1198, 1220, 1226, 1263, 1270, 1291, 1307, 1330, 1339, 1355, 1368, 1372, 1395, 1407, 1422, 1452, 1460, 1474, 1477, 1480, 1488, 1498, 1498, 1503, 1506, 1513, 1792, 3027, 3046, 3052, 3065, 3066, 3069, 3094, 3099, 3102, 3112, 3117, 3124, 3145, 3154, 3171, 3181, 3188, 3502
Zero-point energy: 184.2 kcal/mol
Entropy at 298.15 K (vibrations below 60 cm^-1 counted as 60): 628.3 J/(mol K)
Rotational constants (GHz): 0.316, 0.230, 0.174

N[C@@]12N[C@@H](C(F)(F)F)N[C@@]1(S)O[C@@H](CO)N2, C6H11F3N4O2S:

Harmonic vibrations (cm^-1): 53, 82, 101, 125, 157, 171, 213, 214, 238, 254, 261, 311, 320, 362, 389, 402, 420, 451, 483, 523, 554, 589, 602, 607, 673, 690, 707, 718, 728, 799, 806, 827, 876, 884, 907, 918, 951, 978, 1013, 1024, 1046, 1060, 1110, 1155, 1168, 1186, 1207, 1216, 1238, 1246, 1261, 1336, 1339, 1357, 1364, 1376, 1394, 1406, 1427, 1440, 1454, 1478, 1498, 1700, 2695, 3026, 3040, 3068, 3121, 3499, 3529, 3540, 3545, 3599, 3774
Zero-point energy: 127.6 kcal/mol
Entropy at 298.15 K (vibrations below 60 cm^-1 counted as 60): 496.2 J/(mol K)
Rotational constants (GHz): 0.901, 0.336, 0.286